# Computed proton affinities (isolated molecules, 298.15 K, from a machine-learned potential, ±0.03 eV)

## CCc1nc(NCS(N)(=O)=O)cc(C(C)=O)c1N[Si](C)(C)C

{"ion_formed": "CCc1[nH+]c(NCS(N)(=O)=O)cc(C(C)=O)c1N[Si](C)(C)C", "atom": "N", "proton_affinity_ev": 10.218}
{"ion_formed": "CCc1nc(NCS(N)(=O)=O)cc(C(C)=O)c1[NH2+][Si](C)(C)C", "atom": "N", "proton_affinity_ev": 10.088}
{"ion_formed": "CCc1nc([NH2+]CS(N)(=O)=O)cc(C(C)=O)c1N[Si](C)(C)C", "atom": "N", "proton_affinity_ev": 9.362}

## CCc1nc(OC2c3n[nH]nc3C2C=NO)ns1

{"ion_formed": "CCc1[nH+]c(OC2c3n[nH]nc3C2C=NO)ns1", "atom": "N", "proton_affinity_ev": 9.390}
{"ion_formed": "CCc1nc(OC2c3n[nH]nc3C2C=[NH+]O)ns1", "atom": "N", "proton_affinity_ev": 9.359}
{"ion_formed": "CCc1nc(OC2c3n[nH]nc3C2C=NO)[nH+]s1", "atom": "N", "proton_affinity_ev": 9.314}
{"ion_formed": "CCc1nc(OC2c3[nH+][nH]nc3C2C=NO)ns1", "atom": "N", "proton_affinity_ev": 9.033}
{"ion_formed": "CCc1nc(OC2c3n[nH][nH+]c3C2C=NO)ns1", "atom": "N", "proton_affinity_ev": 8.836}
{"ion_formed": "CCc1nc(OC2c3n[nH]nc3C2C=N[OH2+])ns1", "atom": "O", "proton_affinity_ev": 8.327}

## CCc1nc2cc(OC(F)(F)F)c(C#N)cc2[nH]1

{"ion_formed": "CCc1[nH]c2cc(C#N)c(OC(F)(F)F)cc2[nH+]1", "atom": "N", "proton_affinity_ev": 9.532}
{"ion_formed": "CCc1nc2cc(OC(F)(F)F)c(C#[NH+])cc2[nH]1", "atom": "N", "proton_affinity_ev": 8.642}
{"ion_formed": "CCc1nc2cc([OH+]C(F)(F)F)c(C#N)cc2[nH]1", "atom": "O", "proton_affinity_ev": 7.314}

## CCc1nc[nH]n1

{"ion_formed": "CCc1n[nH]c[nH+]1", "atom": "N", "proton_affinity_ev": 9.478}
{"ion_formed": "CCc1nc[nH][nH+]1", "atom": "N", "proton_affinity_ev": 9.058}